# Bonds broken and formed, calculated (gas phase, 298.15 K, bond dissociation enthalpies in kcal/mol, from a machine-learned potential, ±0.6 kcal/mol)

CCc1cc(C(F)(F)F)cc(OC(C)=O)n1 + F -> CC(=O)F + CCc1cc(C(F)(F)F)cc(O)n1: ΔH -2.3 kcal/mol
  broken: C-O in CCc1cc(C(F)(F)F)cc(OC(C)=O)n1 80.9, F-H in F 136.3
  formed: C-F in CC(=O)F 121.7, O-H in CCc1cc(C(F)(F)F)cc(O)n1 97.8